## Electron affinities of radicals (calculated, gas phase, 298.15 K, ±0.6 kcal/mol)

| radical | anion | electron affinity (kcal/mol) |
| --- | --- | --- |
| CC(C)(C)CNC(=O)[C](N)Br | CC(C)(C)CNC(=O)[C-](N)Br | 31.4 |
| CC(=O)CCc1cccc([NH])c1 | CC(=O)CCc1cccc([NH-])c1 | 42.6 |
| C=Cc1cccc(O[CH]C(=O)O)c1 | C=Cc1cccc(O[CH-]C(=O)O)c1 | 44.0 |
| CC(=O)[CH]Cc1cccc(N)c1 | CC(=O)[CH-]Cc1cccc(N)c1 | 44.8 |
| [CH2]C(=O)CCc1cccc(N)c1 | [CH2-]C(=O)CCc1cccc(N)c1 | 46.5 |
| O=C(O)[CH]Cc1cccc(Cc2ccccc2)c1 | O=C(O)[CH-]Cc1cccc(Cc2ccccc2)c1 | 46.9 |
| [CH2]C(=O)Nc1cccc(C=C)n1 | C=Cc1cccc(NC([CH2-])=O)n1 | 47.8 |
| C[CH]C(=O)C(=O)F | C[CH-]C(=O)C(=O)F | 57.1 |
| [CH2]S(=O)(=O)CC=CC(=O)CCc1ccccc1 | [CH2-]S(=O)(=O)CC=CC(=O)CCc1ccccc1 | 60.7 |
| CNS(=O)(=O)c1c(C=N[O])nnn1C(C)=O | CNS(=O)(=O)c1c(C=N[O-])nnn1C(C)=O | 63.1 |
| CS(=O)(=O)CC=CC(=O)[CH]Cc1ccccc1 | CS(=O)(=O)CC=CC(=O)[CH-]Cc1ccccc1 | 64.1 |
| CS(=O)(=O)[CH]C=CC(=O)CCc1ccccc1 | CS(=O)(=O)[CH-]C=CC(=O)CCc1ccccc1 | 65.9 |
| C=Cc1cccc([N]C(C)=O)n1 | C=Cc1cccc([N-]C(C)=O)n1 | 68.5 |
| O=C([CH]B(O)O)CC(O)c1ccncc1 | O=C([CH-]B(O)O)CC(O)c1ccncc1 | 69.0 |
| [O]c1ccc(C=O)cc1 | O=Cc1ccc([O-])cc1 | 70.0 |
| O=C([CH]C(O)c1ccncc1)CB(O)O | O=C([CH-]C(O)c1ccncc1)CB(O)O | 70.2 |
| CC(C)(C)C[N]C(=O)C(N)Br | CC(C)(C)C[N-]C(=O)C(N)Br | 74.5 |
| [CH2]C(=O)n1nnc(C=NO)c1S(=O)(=O)NC | [CH2-]C(=O)n1nnc(C=NO)c1S(=O)(=O)NC | 78.8 |
| [O]C(=O)CCc1cccc(Cc2ccccc2)c1 | O=C([O-])CCc1cccc(Cc2ccccc2)c1 | 82.8 |
| C[N]S(=O)(=O)c1c(C=NO)nnn1C(C)=O | C[N-]S(=O)(=O)c1c(C=NO)nnn1C(C)=O | 84.5 |
| [O]B(O)CC(=O)CC(O)c1ccncc1 | O=C(CB([O-])O)CC(O)c1ccncc1 | 89.5 |
| C=Cc1cccc(OCC([O])=O)c1 | C=Cc1cccc(OCC(=O)[O-])c1 | 89.7 |